Enthalpies of isomers (calculated, isolated molecules, 298.15 K):

C7H14N2S (±0.2 kcal/mol):

isomer,relative enthalpy (kcal/mol)
C1CN[C@@H]2CSCN[C@H]2C1,0.3
C1CN[C@@H]2CSCN[C@@H]2C1,0.0

C3H8Si (±0.2 kcal/mol):

isomer,relative enthalpy (kcal/mol)
C=CC[SiH3],8.1
C/C=C/[SiH3],6.4
C=C[SiH2]C,0.0

C8H9N3O4S (±0.3 kcal/mol):

isomer,relative enthalpy (kcal/mol)
O=C(O[C@@H]1CSC[C@@H]1C(=O)O)c1ncn[nH]1,0.8
O=C(O[C@@H]1CSC[C@H]1C(=O)O)c1ncn[nH]1,0.0

C12H9F3N4O4S (±0.3 kcal/mol):

isomer,relative enthalpy (kcal/mol)
O=C(c1ccc(NO)cc1)N(/C=N\O)c1cnc(OC(F)(F)F)s1,2.3
O=C(c1ccc(NO)cc1)N(/C=N/O)c1cnc(OC(F)(F)F)s1,0.0

C6H8F3NO2 (±0.5 kcal/mol):

isomer,relative enthalpy (kcal/mol)
C=CCN[C@@H](C(=O)O)C(F)(F)F,19.5
C=CC[C@@H](NC(F)(F)F)C(=O)O,8.9
C=C(C)[C@@H](NC(F)(F)F)C(=O)O,7.4
NC(=O)[C@@H]1CO[C@@H](C(F)(F)F)C1,2.2
NC(=O)[C@@H]1C[C@@H](C(F)(F)F)CO1,0.0

C6H3NO2 (±0.4 kcal/mol):

isomer,relative enthalpy (kcal/mol)
C#Cc1cc(C=O)on1,1.5
C#Cc1cc(C=O)no1,0.0

C11H22N2O2 (±0.2 kcal/mol):

isomer,relative enthalpy (kcal/mol)
CC(C)(C)[C@@H]1C[C@@H](/C=N\O)C[C@@](N)(O)C1,1.1
CC(C)(C)[C@@H]1C[C@@H](/C=N/O)C[C@@](N)(O)C1,0.1
CC(C)(C)[C@@H]1C[C@H](/C=N/O)C[C@@](N)(O)C1,0.0

C14H17F4N3O2S (±0.3 kcal/mol):

isomer,relative enthalpy (kcal/mol)
O=C(N[C@@H]1CCC[C@@H]2CC[C@H]21)[C@H](CF)Oc1snnc1C(F)(F)F,5.0
O=C(N[C@@H]1CCC[C@@H]2CC[C@H]21)[C@@H](CF)Oc1snnc1C(F)(F)F,4.6
O=C(N[C@@H]1CCC[C@@H]2CC[C@@H]21)[C@@H](CF)Oc1snnc1C(F)(F)F,0.2
O=C(N[C@@H]1CCC[C@@H]2CC[C@@H]21)[C@H](CF)Oc1snnc1C(F)(F)F,0.0